Tautomeric equilibria (computed, gas phase, 298.15 K, from a machine-learned potential, ±0.016 eV)

| tautomer A | tautomer B | ΔH (A to B) (eV) | ΔG (A to B) (eV) | B at equilibrium (%) |
| --- | --- | --- | --- | --- |
| CC#CCCCC=O | CC#CCCC=CO | 0.333 | 0.348 | <1 |